**Proton affinities, computed (gas phase, 298.15 K, from a machine-learned potential, ±2 kJ/mol)**

**OCCNc1cccc(CO)c1**

ion formed,atom,proton affinity (kJ/mol)
OCC[NH2+]c1cccc(CO)c1,N,948.9
OCCNc1cccc(C[OH2+])c1,O,850.4

**OCCNc1cccc(F)c1**

ion formed,atom,proton affinity (kJ/mol)
OCC[NH2+]c1cccc(F)c1,N,919.3

**OCCNc1cccc(O)c1**

ion formed,atom,proton affinity (kJ/mol)
OCC[NH2+]c1cccc(O)c1,N,939.2
OCCNc1cccc([OH2+])c1,O,778.1

**OCCNc1cccc(S)c1**

ion formed,atom,proton affinity (kJ/mol)
OCC[NH2+]c1cccc(S)c1,N,932.9
OCCNc1cccc([SH2+])c1,S,820.4

**OCNc1cccc(-c2ccccc2)c1**

ion formed,atom,proton affinity (kJ/mol)
OC[NH2+]c1cccc(-c2ccccc2)c1,N,907.7

**OCNc1cccc(Br)c1**

ion formed,atom,proton affinity (kJ/mol)
OC[NH2+]c1cccc(Br)c1,N,884.5

**OCNc1cccc(C(F)(F)F)c1**

ion formed,atom,proton affinity (kJ/mol)
OC[NH2+]c1cccc(C(F)(F)F)c1,N,871.5

**OCNc1cccc(C2CC2)c1**

ion formed,atom,proton affinity (kJ/mol)
OC[NH2+]c1cccc(C2CC2)c1,N,912.5

**OCNc1cccc(CO)c1**

ion formed,atom,proton affinity (kJ/mol)
OC[NH2+]c1cccc(CO)c1,N,913.1
OCNc1cccc(C[OH2+])c1,O,821.1

**OCNc1cccc(Cc2ccccc2)c1**

ion formed,atom,proton affinity (kJ/mol)
OC[NH2+]c1cccc(Cc2ccccc2)c1,N,915.2

**OCNc1cccc(Cl)c1**

ion formed,atom,proton affinity (kJ/mol)
OC[NH2+]c1cccc(Cl)c1,N,883.5

**OCNc1cccc(S)c1**

ion formed,atom,proton affinity (kJ/mol)
OC[NH2+]c1cccc(S)c1,N,894.9
OCNc1cccc([SH2+])c1,S,814.1